Geometry of O=C(O)[C@@H]1OCCCS[C@H]1B(O)O, C6H11BO5S (calculated, gas phase, Å, at the energy minimum)

24
C6H11BO5S
O -1.0541 -2.3024 -0.2907
C -1.1988 -1.6493 0.7125
O -1.9740 -2.0348 1.7344
C -0.6041 -0.2623 0.9288
O -1.5115 0.6839 0.3964
C -1.5785 0.7986 -1.0229
C -0.8079 2.0159 -1.5070
C 0.7024 1.8506 -1.5061
S 1.4274 1.4653 0.1058
C 0.8067 -0.2136 0.3463
B 1.8482 -1.0474 1.2099
O 3.1862 -0.8293 1.1533
O 1.3555 -2.0231 2.0176
H -2.3494 -2.8895 1.4858
H -0.5873 -0.0513 1.9954
H -2.6346 0.9204 -1.2608
H -1.2362 -0.1175 -1.5095
H -1.0898 2.8637 -0.8816
H -1.1260 2.2384 -2.5297
H 1.1869 2.7763 -1.8164
H 1.0071 1.0677 -2.2030
H 0.7915 -0.6922 -0.6390
H 3.3932 -0.0750 0.5917
H 2.0470 -2.4932 2.4887

Rotational constants (GHz): 0.829, 0.712, 0.432